# Reaction thermochemistry, calculated (gas phase, 298.15 K, ±0.5 kcal/mol)

reaction	type	ΔH (kcal/mol)
CC#CCC(=O)S + C ⇌ C#CCC(=O)S + CC	exchange of groups with methane	7.7
CC#CCC(=O)S + C ⇌ C#CC + CCC(=O)S	exchange of groups with methane	4.2
CC#CCC(=O)S + ClCl ⇌ O=C(S)CC#CCCl + Cl	chlorination of a saturated carbon	-23.0
CC#CCC(=O)S + [H][H] ⇌ CC=CCC(=O)S	hydrogenation of the C#C bond to C=C	-39.2
CC(=O)CCC(=O)S + NO ⇌ CC(CCC(=O)S)=NO + O	oxime formation	-9.6
CC(=O)CCC(=O)S + O ⇌ CC(O)(O)CCC(=O)S	hydration of the carbonyl group	-5.7
CC(=O)CCC(=O)S + ClCl ⇌ O=C(S)CCC(=O)CCl + Cl	chlorination of a saturated carbon	-25.2
CC(=O)CCC(=O)S + CO ⇌ COC(C)(O)CCC(=O)S	addition of methanol to the carbonyl group	-7.3
CC(C)(C)CC(=O)S + C ⇌ CC(C)C + CCC(=O)S	exchange of groups with methane	4.2
CC(C)(C)CC(=O)S + ClCl ⇌ CC(C)(CCl)CC(=O)S + Cl	chlorination of a saturated carbon	-29.1
CC(C)(C)CC(=O)S + ClCl ⇌ CC(C)(C)C(Cl)C(=O)S + Cl	chlorination of a saturated carbon	-26.7
CC(C)CC(=O)S + C ⇌ CC + CCCC(=O)S	exchange of groups with methane	4.4
CC(C)CC(=O)S + ClCl ⇌ CC(C)C(Cl)C(=O)S + Cl	chlorination of a saturated carbon	-26.9
CC(C)CC(=O)S + C ⇌ CCC + CCC(=O)S	exchange of groups with methane	4.5
CC(C)CC(=O)S + ClCl ⇌ CC(CCl)CC(=O)S + Cl	chlorination of a saturated carbon	-29.0
CN(C)CC(=O)S + C ⇌ CC(=O)S + CN(C)C	exchange of groups with methane	3.9
CN(C)CC(=O)S + C ⇌ CCN(C)C + O=CS	exchange of groups with methane	10.5
CN(C)CC(=O)S + ClCl ⇌ CN(CCl)CC(=O)S + Cl	chlorination of a saturated carbon	-33.3
CN(C)CC(=O)S + ClCl ⇌ CN(C)C(Cl)C(=O)S + Cl	chlorination of a saturated carbon	-29.7
COCC(=O)S + ClCl ⇌ COC(Cl)C(=O)S + Cl	chlorination of a saturated carbon	-29.7
COCC(=O)S + ClCl ⇌ O=C(S)COCCl + Cl	chlorination of a saturated carbon	-30.6
COCC(=O)S + C ⇌ CCOC + O=CS	exchange of groups with methane	7.6
COCC(=O)S + C ⇌ CC(=O)S + COC	exchange of groups with methane	3.3
CS(=O)(=O)CC(=O)S + ClCl ⇌ O=C(S)CS(=O)(=O)CCl + Cl	chlorination of a saturated carbon	-22.9
CS(=O)(=O)CC(=O)S + ClCl ⇌ CS(=O)(=O)C(Cl)C(=O)S + Cl	chlorination of a saturated carbon	-22.1
CS(=O)(=O)CC(=O)S + C ⇌ CC(=O)S + CS(C)(=O)=O	exchange of groups with methane	-1.1
CS(=O)(=O)CC(=O)S + C ⇌ CCS(C)(=O)=O + O=CS	exchange of groups with methane	5.6
CSCC(=O)S + C ⇌ CC(=O)S + CSC	exchange of groups with methane	2.4
CSCC(=O)S + ClCl ⇌ O=C(S)CSCCl + Cl	chlorination of a saturated carbon	-26.9
CSCC(=O)S + ClCl ⇌ CSC(Cl)C(=O)S + Cl	chlorination of a saturated carbon	-25.2
CSCC(=O)S + OO ⇌ CS(=O)CC(=O)S + O	oxidation of the sulfur atom with hydrogen peroxide	-51.9
N#CCC(=O)S + ClCl ⇌ N#CC(Cl)C(=O)S + Cl	chlorination of a saturated carbon	-19.8
N#CCC(=O)S + C ⇌ CC#N + CC(=O)S	exchange of groups with methane	-3.5
N#CCC(=O)S + O ⇌ NC(=O)CC(=O)S	addition of water to the C≡N bond	-21.7
N#CCC(=O)S + C ⇌ CCC#N + O=CS	exchange of groups with methane	4.6
NCC(=O)S + ClCl ⇌ NC(Cl)C(=O)S + Cl	chlorination of a saturated carbon	-30.6
NCC(=O)S + C ⇌ CCN + O=CS	exchange of groups with methane	10.3
NCC(=O)S + C ⇌ CC(=O)S + CN	exchange of groups with methane	4.6
O=C(S)CB(O)O + C ⇌ CCB(O)O + O=CS	exchange of groups with methane	15.6
O=C(S)CB(O)O + C ⇌ CB(O)O + CC(=O)S	exchange of groups with methane	5.7
O=C(S)CB(O)O + ClCl ⇌ O=C(S)C(Cl)B(O)O + Cl	chlorination of a saturated carbon	-23.3
O=C(S)CCF + C ⇌ CCC(=O)S + CF	exchange of groups with methane	4.3
O=C(S)CCF + ClCl ⇌ O=C(S)CC(F)Cl + Cl	chlorination of a saturated carbon	-30.2
O=C(S)CCF + C ⇌ CC(=O)S + CCF	exchange of groups with methane	0.8
O=C(S)CCF + ClCl ⇌ O=C(S)C(Cl)CF + Cl	chlorination of a saturated carbon	-24.9